Tautomers, computed (isolated molecules, 298.15 K, machine-learned potential, ±2 kJ/mol)

| tautomer A | tautomer B | ΔH (A to B) (kJ/mol) | ΔG (A to B) (kJ/mol) |
| --- | --- | --- | --- |
| NCC(O)=NCc1ccc(F)cc1 | NCC(=O)NCc1ccc(F)cc1 | -58 | -59 |
| NC=C(O)NCc1ccc(F)cc1 | NCC(=O)NCc1ccc(F)cc1 | -92 | -94 |
| N=CC(O)NCc1ccc(F)cc1 | NCC(=O)NCc1ccc(F)cc1 | -99 | -99 |
| NC=C(O)NCc1ccc([N+](=O)[O-])cc1 | NCC(=O)NCc1ccc([N+](=O)[O-])cc1 | -91 | -93 |
| NCC(O)=NCc1ccc([N+](=O)[O-])cc1 | NCC(=O)NCc1ccc([N+](=O)[O-])cc1 | -52 | -52 |
| N=CC(O)NCc1ccc([N+](=O)[O-])cc1 | NCC(=O)NCc1ccc([N+](=O)[O-])cc1 | -98 | -98 |
| NCCC(O)=NCBr | NCCC(=O)NCBr | -57 | -58 |
| NCC=C(O)NCBr | NCCC(=O)NCBr | -79 | -80 |
| NCCC(O)=NCC(F)(F)F | NCCC(=O)NCC(F)(F)F | -45 | -46 |
| NCC=C(O)NCC(F)(F)F | NCCC(=O)NCC(F)(F)F | -95 | -95 |
| N=C(O)CN=C(O)CCN | NCCC(=O)NCC(N)=O | -99 | -100 |
| N=C(O)CNC(O)=CCN | NCCC(=O)NCC(N)=O | -149 | -149 |
| NCC=C(O)NC=C(N)O | NCCC(=O)NCC(N)=O | -179 | -179 |
| NCCC(O)=NC=C(N)O | NCCC(=O)NCC(N)=O | -123 | -124 |
| NCCC(O)=NCC1CC1 | NCCC(=O)NCC1CC1 | -51 | -53 |
| NCC=C(O)NCC1CC1 | NCCC(=O)NCC1CC1 | -86 | -87 |